Computed reaction enthalpies from bond strengths (isolated molecules, 298.15 K, bond dissociation enthalpies in kJ/mol, ±2 kJ/mol)

C=CCC(=O)N(C)CC(C)C + Cl (hydrogen chloride) -> C=CCC(=O)N(C)CCl + CCC (propane)
Broken: C-C in C=CCC(=O)N(C)CC(C)C 336.4, Cl-H in Cl (hydrogen chloride) 431.1
Formed: C-Cl in C=CCC(=O)N(C)CCl 328.1, C-H in CCC (propane) 411.8
ΔH = 767.5 - 739.9 = 27.6 kJ/mol